Geometry (calculated, isolated molecules, Å, at the energy minimum)

23
C7H13BrO2
C -1.201 -0.760 -0.091
C 1.429 0.896 -1.882
C 1.673 2.361 -2.058
H 0.402 -2.129 1.697
C 0.613 -1.059 1.652
H -1.511 -1.804 -0.013
Br -1.020 -1.280 -2.891
C -0.638 -0.286 1.251
H 0.958 -0.746 2.637
C -1.714 -0.415 2.322
H -2.084 -0.176 -0.353
H 1.369 2.904 -1.167
H -1.360 -0.025 3.276
O 2.193 0.011 -2.148
O 0.183 0.682 -1.367
H -0.378 0.770 1.150
H -2.616 0.130 2.046
H 0.667 -1.292 -1.103
H -1.985 -1.462 2.469
H 1.068 2.719 -2.889
H 1.435 -0.907 0.953
H 2.723 2.527 -2.272
C -0.206 -0.660 -1.219
SMILES: CC(=O)O[C@H](Br)CC(C)C